Distorted molecules, computed positions (bohr) and forces (hartree/bohr, ±0.00018). Atoms in the order of the SMILES, hydrogens last

Cc1ccc(CC[C@@H](Br)C2CC2)cc1:

Energy above the relaxed shape: 0.0251 hartree

atom x y z Fx Fy Fz
C1 9.001 -1.838 3.930 0.0192 -0.0018 0.0431
C2 6.470 -0.866 3.351 -0.0253 -0.0018 -0.0021
C3 6.222 1.232 1.854 -0.0139 0.0584 -0.0250
C4 3.826 2.284 1.187 -0.0024 -0.0588 0.0294
C5 1.605 0.959 2.004 0.0117 0.0328 -0.0169
C6 -0.979 1.892 1.222 0.0367 0.0248 -0.0263
C7 -1.777 0.753 -1.267 -0.0067 -0.0259 -0.0037
C8 -4.417 1.483 -2.091 0.0115 -0.0003 -0.0400
Br9 -4.504 5.102 -2.933 0.0004 0.0061 0.0022
C10 -5.322 0.125 -4.502 -0.0294 -0.0161 0.0931
C11 -8.074 -0.094 -4.875 0.0007 -0.0154 -0.0476
C12 -6.648 -2.441 -3.930 -0.0026 0.0361 -0.0192
C13 1.840 -1.173 3.480 0.0055 -0.0120 0.0036
C14 4.224 -2.065 4.131 0.0140 -0.0014 0.0011
H15 10.432 -0.306 4.069 -0.0103 -0.0100 -0.0028
H16 9.024 -2.871 5.791 -0.0003 0.0104 -0.0172
H17 9.599 -3.167 2.553 0.0078 -0.0116 -0.0148
H18 7.843 2.433 1.216 -0.0094 -0.0205 0.0081
H19 3.687 3.896 0.018 -0.0012 0.0155 -0.0084
H20 -0.893 3.960 0.945 -0.0010 -0.0073 0.0046
H21 -2.291 1.529 2.637 -0.0268 -0.0086 0.0263
H22 -0.405 1.185 -2.764 -0.0034 -0.0009 0.0039
H23 -1.831 -1.357 -1.040 0.0023 0.0145 -0.0040
H24 -5.738 1.303 -0.600 -0.0146 -0.0036 0.0144
H25 -4.030 0.140 -5.905 0.0333 0.0031 -0.0492
H26 -9.343 0.873 -3.636 -0.0022 0.0035 0.0066
H27 -8.670 -0.079 -6.923 0.0033 -0.0024 0.0282
H28 -6.312 -3.976 -5.203 -0.0009 -0.0037 -0.0044
H29 -7.009 -2.919 -2.019 0.0020 -0.0039 0.0140
H30 0.147 -2.202 4.068 0.0061 0.0039 -0.0001
H31 4.450 -3.741 5.266 -0.0040 -0.0032 0.0030

C=C[C@@H]1CC[C@@H](SC)C1:

Energy above the relaxed shape: 0.0124 hartree

atom x y z Fx Fy Fz
C1 4.333 -4.421 -3.627 0.0329 -0.0152 -0.0312
C2 3.385 -2.246 -2.872 0.0212 0.0041 0.0004
C3 1.161 -1.991 -1.293 -0.0263 0.0142 0.0069
C4 -0.920 -0.381 -2.607 0.0004 -0.0127 0.0331
C5 -2.504 0.515 -0.341 0.0188 0.0539 -0.0199
C6 -0.437 1.452 1.528 -0.0135 -0.0315 -0.0005
S7 -1.416 1.742 4.796 0.0154 -0.0209 0.0014
C8 -3.537 4.261 4.589 -0.0310 0.0023 -0.0165
C9 1.603 -0.648 1.264 0.0046 0.0247 -0.0121
H10 6.100 -4.494 -4.854 -0.0272 0.0003 0.0197
H11 3.400 -6.191 -3.239 0.0002 -0.0026 0.0019
H12 4.439 -0.559 -3.332 -0.0016 0.0063 -0.0009
H13 0.403 -3.834 -0.872 -0.0043 -0.0092 -0.0018
H14 -0.017 1.154 -3.557 0.0036 0.0143 -0.0066
H15 -1.990 -1.448 -3.942 -0.0065 -0.0079 -0.0106
H16 -3.728 2.137 -0.862 0.0018 -0.0116 0.0026
H17 -3.618 -0.943 0.412 -0.0134 -0.0214 0.0131
H18 0.290 3.255 0.930 0.0030 0.0077 -0.0047
H19 -2.618 5.868 3.800 0.0063 0.0151 -0.0071
H20 -4.204 4.768 6.437 -0.0008 -0.0005 0.0103
H21 -5.234 3.813 3.420 0.0128 0.0020 0.0078
H22 3.451 0.212 1.306 0.0082 0.0033 -0.0001
H23 1.573 -1.928 2.804 -0.0046 -0.0144 0.0148